**Calculated bond strengths (isolated molecules, 298.15 K, from a machine-learned potential, ±3 kJ/mol)**

**OC(c1cc(CSc2ncccn2)ccn1)c1ncns1**

{"bond": "C-O", "radicals_formed": "[OH] (hydroxyl radical) + [CH](c1cc(CSc2ncccn2)ccn1)c1ncns1", "bond_dissociation_enthalpy_kj_per_mol": 335}
{"bond": "C-C", "radicals_formed": "O[CH]c1ncns1 + [c]1cc(CSc2ncccn2)ccn1", "bond_dissociation_enthalpy_kj_per_mol": 356}
{"bond": "C-C", "radicals_formed": "OC(c1c[c]ccn1)c1ncns1 + [CH2]Sc1ncccn1", "bond_dissociation_enthalpy_kj_per_mol": 412}
{"bond": "C-S", "radicals_formed": "[CH2]c1ccnc(C(O)c2ncns2)c1 + [S]c1ncccn1", "bond_dissociation_enthalpy_kj_per_mol": 282}
{"bond": "C-S", "radicals_formed": "OC(c1cc(C[S])ccn1)c1ncns1 + [c]1ncccn1", "bond_dissociation_enthalpy_kj_per_mol": 375}
{"bond": "C-C", "radicals_formed": "O[CH]c1cc(CSc2ncccn2)ccn1 + [c]1ncns1", "bond_dissociation_enthalpy_kj_per_mol": 373}
{"bond": "O-H", "radicals_formed": "[O]C(c1cc(CSc2ncccn2)ccn1)c1ncns1 + [H] (hydrogen atom)", "bond_dissociation_enthalpy_kj_per_mol": 475}
{"bond": "C-H", "radicals_formed": "O[C](c1cc(CSc2ncccn2)ccn1)c1ncns1 + [H] (hydrogen atom)", "bond_dissociation_enthalpy_kj_per_mol": 304}
{"bond": "C-H", "radicals_formed": "OC(c1[c]c(CSc2ncccn2)ccn1)c1ncns1 + [H] (hydrogen atom)", "bond_dissociation_enthalpy_kj_per_mol": 480}
{"bond": "C-H", "radicals_formed": "OC(c1cc([CH]Sc2ncccn2)ccn1)c1ncns1 + [H] (hydrogen atom)", "bond_dissociation_enthalpy_kj_per_mol": 358}
{"bond": "C-H", "radicals_formed": "OC(c1cc(CSc2n[c]ccn2)ccn1)c1ncns1 + [H] (hydrogen atom)", "bond_dissociation_enthalpy_kj_per_mol": 447}
{"bond": "C-H", "radicals_formed": "OC(c1cc(CSc2nc[c]cn2)ccn1)c1ncns1 + [H] (hydrogen atom)", "bond_dissociation_enthalpy_kj_per_mol": 483}
{"bond": "C-H", "radicals_formed": "OC(c1cc(CSc2ncccn2)[c]cn1)c1ncns1 + [H] (hydrogen atom)", "bond_dissociation_enthalpy_kj_per_mol": 477}
{"bond": "C-H", "radicals_formed": "OC(c1cc(CSc2ncccn2)c[c]n1)c1ncns1 + [H] (hydrogen atom)", "bond_dissociation_enthalpy_kj_per_mol": 456}
{"bond": "C-H", "radicals_formed": "OC(c1cc(CSc2ncccn2)ccn1)c1n[c]ns1 + [H] (hydrogen atom)", "bond_dissociation_enthalpy_kj_per_mol": 472}

**OC(c1ccccc1)C1CCCNC1**

{"bond": "C-O", "radicals_formed": "[OH] (hydroxyl radical) + [CH](c1ccccc1)C1CCCNC1", "bond_dissociation_enthalpy_kj_per_mol": 352}
{"bond": "C-C", "radicals_formed": "O[CH]C1CCCNC1 + [c]1ccccc1 (phenyl radical)", "bond_dissociation_enthalpy_kj_per_mol": 403}
{"bond": "C-C", "radicals_formed": "O[CH]c1ccccc1 + [CH]1CCCNC1", "bond_dissociation_enthalpy_kj_per_mol": 319}
{"bond": "O-H", "radicals_formed": "[O]C(c1ccccc1)C1CCCNC1 + [H] (hydrogen atom)", "bond_dissociation_enthalpy_kj_per_mol": 445}
{"bond": "C-H", "radicals_formed": "O[C](c1ccccc1)C1CCCNC1 + [H] (hydrogen atom)", "bond_dissociation_enthalpy_kj_per_mol": 355}
{"bond": "C-H", "radicals_formed": "OC(c1[c]cccc1)C1CCCNC1 + [H] (hydrogen atom)", "bond_dissociation_enthalpy_kj_per_mol": 464}
{"bond": "C-H", "radicals_formed": "OC(c1c[c]ccc1)C1CCCNC1 + [H] (hydrogen atom)", "bond_dissociation_enthalpy_kj_per_mol": 471}
{"bond": "C-H", "radicals_formed": "OC(c1cc[c]cc1)C1CCCNC1 + [H] (hydrogen atom)", "bond_dissociation_enthalpy_kj_per_mol": 472}
{"bond": "C-H", "radicals_formed": "OC([C]1CCCNC1)c1ccccc1 + [H] (hydrogen atom)", "bond_dissociation_enthalpy_kj_per_mol": 410}
{"bond": "C-H", "radicals_formed": "OC(c1ccccc1)C1[CH]CCNC1 + [H] (hydrogen atom)", "bond_dissociation_enthalpy_kj_per_mol": 408}
{"bond": "C-H", "radicals_formed": "OC(c1ccccc1)C1C[CH]CNC1 + [H] (hydrogen atom)", "bond_dissociation_enthalpy_kj_per_mol": 420}
{"bond": "C-H", "radicals_formed": "OC(c1ccccc1)C1CC[CH]NC1 + [H] (hydrogen atom)", "bond_dissociation_enthalpy_kj_per_mol": 384}
{"bond": "N-H", "radicals_formed": "OC(c1ccccc1)C1CCC[N]C1 + [H] (hydrogen atom)", "bond_dissociation_enthalpy_kj_per_mol": 400}
{"bond": "C-H", "radicals_formed": "OC(c1ccccc1)C1[CH]NCCC1 + [H] (hydrogen atom)", "bond_dissociation_enthalpy_kj_per_mol": 384}